# Computed conformers of CC(C)[C@@H]1C[C@@H](S)[C@H](C)[C@H](N(C)C)C1 (gas phase, atoms numbered as in the SMILES, hydrogens last, machine-learned potential, ±0.1 kcal/mol)

conformer: shape | relative energy (kcal/mol)
1: C1-C2-C4-C5 -57°; C5-C6-S7-H26 62°; C8-C10-N11-C12 -178°; C2 on C4 equatorial; S7 on C6 axial; C9 on C8 axial; N11 on C10 equatorial | 0.00
2: C1-C2-C4-C5 -168°; C5-C6-S7-H26 -59°; C8-C10-N11-C12 -97°; C2 on C4 equatorial; S7 on C6 axial; C9 on C8 axial; N11 on C10 equatorial | 1.92
3: C1-C2-C4-C5 58°; C5-C6-S7-H26 -59°; C8-C10-N11-C12 -97°; C2 on C4 equatorial; S7 on C6 axial; C9 on C8 axial; N11 on C10 equatorial | 1.94
4: C1-C2-C4-C5 -57°; C5-C6-S7-H26 -63°; C8-C10-N11-C12 53°; C2 on C4 equatorial; S7 on C6 axial; C9 on C8 axial; N11 on C10 equatorial | 2.42
5: C1-C2-C4-C5 58°; C5-C6-S7-H26 59°; C8-C10-N11-C12 -175° | 4.08